Calculated conformers of CC(=O)O[C@H](C[C@H]1CO1)C(C)(C)C (gas phase, atoms numbered as in the SMILES, hydrogens last, from a machine-learned potential, ±0.1 kcal/mol)

conformer: shape | relative energy (kcal/mol)
1: C1-C2-O4-C5 174°; C2-O4-C5-C6 -97°; O4-C5-C6-C7 60°; C5-C6-C7-C8 -151°; O4-C5-C10-C11 61° | 0.00
2: C1-C2-O4-C5 -178°; C2-O4-C5-C6 -110°; O4-C5-C6-C7 64°; C5-C6-C7-C8 90°; O4-C5-C10-C11 -176° | 0.92
3: C1-C2-O4-C5 -179°; C2-O4-C5-C6 -81°; O4-C5-C6-C7 137°; C5-C6-C7-C8 -48°; O4-C5-C10-C11 55° | 2.27
4: C1-C2-O4-C5 179°; C2-O4-C5-C6 -82°; O4-C5-C6-C7 149°; C5-C6-C7-C8 114°; O4-C5-C10-C11 -180° | 2.89
5: C1-C2-O4-C5 179°; C2-O4-C5-C6 -84°; O4-C5-C6-C7 -65°; C5-C6-C7-C8 80°; O4-C5-C10-C11 174° | 3.23